Proton affinities (calculated, gas phase, 298.15 K, from a machine-learned potential, ±2 kJ/mol)

**OCc1ccccc1Sc1cc[nH]n1**

ion formed,atom,proton affinity (kJ/mol)
OCc1ccccc1Sc1cc[nH][nH+]1,N,951.9
OCc1ccccc1[SH+]c1cc[nH]n1,S,856.0

**OCc1ccns1**

ion formed,atom,proton affinity (kJ/mol)
OCc1cc[nH+]s1,N,910.2
[OH2+]Cc1ccns1,O,760.7